# Effects of one substituent, calculated (isolated molecules, 298.15 K, machine-learned potential, ±0.02 eV)

## Bond dissociation enthalpy

substituent: molecule, product, bond dissociation enthalpy (eV)
methyl: CCC(=O)Nc1cccc(Br)c1, CCC(=O)Nc1[c]ccc(Br)c1 + [H], 4.930
tert-butyl: CC(C)(C)CC(=O)Nc1cccc(Br)c1, CC(C)(C)CC(=O)Nc1[c]ccc(Br)c1 + [H], 4.931
vinyl: C=CCC(=O)Nc1cccc(Br)c1, C=CCC(=O)Nc1[c]ccc(Br)c1 + [H], 4.936
carboxy: O=C(O)CC(=O)Nc1cccc(Br)c1, O=C(O)CC(=O)Nc1[c]ccc(Br)c1 + [H], 4.939
hydroxy: O=C(CO)Nc1cccc(Br)c1, O=C(CO)Nc1[c]ccc(Br)c1 + [H], 4.941
ethynyl: C#CCC(=O)Nc1cccc(Br)c1, C#CCC(=O)Nc1[c]ccc(Br)c1 + [H], 4.941
methylthio: CSCC(=O)Nc1cccc(Br)c1, CSCC(=O)Nc1[c]ccc(Br)c1 + [H], 4.942
methylsulfonyl: CS(=O)(=O)CC(=O)Nc1cccc(Br)c1, CS(=O)(=O)CC(=O)Nc1[c]ccc(Br)c1 + [H], 4.946

## Deprotonation enthalpy

substituent: molecule, product, deprotonation enthalpy (eV)
trifluoromethyl: CN(C)CNC(=O)c1cccc(C(F)(F)F)c1, CN(C)C[N-]C(=O)c1cccc(C(F)(F)F)c1, 14.926
carboxy: CN(C)CNC(=O)c1cccc(C(=O)O)c1, CN(C)C[N-]C(=O)c1cccc(C(=O)O)c1, 14.983
chloro: CN(C)CNC(=O)c1cccc(Cl)c1, CN(C)C[N-]C(=O)c1cccc(Cl)c1, 15.011
methoxycarbonyl: COC(=O)c1cccc(C(=O)NCN(C)C)c1, COC(=O)c1cccc(C(=O)[N-]CN(C)C)c1, 15.062
hydroxymethyl: CN(C)CNC(=O)c1cccc(CO)c1, CN(C)C[N-]C(=O)c1cccc(CO)c1, 15.085
vinyl: C=Cc1cccc(C(=O)NCN(C)C)c1, C=Cc1cccc(C(=O)[N-]CN(C)C)c1, 15.134
cyclopropyl: CN(C)CNC(=O)c1cccc(C2CC2)c1, CN(C)C[N-]C(=O)c1cccc(C2CC2)c1, 15.169
tert-butyl: CN(C)CNC(=O)c1cccc(C(C)(C)C)c1, CN(C)C[N-]C(=O)c1cccc(C(C)(C)C)c1, 15.200

bromo: O=C(O)CC(=O)OCBr, O=C(O)[CH-]C(=O)OCBr, 14.133
fluoro: O=C(O)CC(=O)OCF, O=C(O)[CH-]C(=O)OCF, 14.233
acetyl: CC(=O)COC(=O)CC(=O)O, CC(=O)COC(=O)[CH-]C(=O)O, 14.237
acetamido: CC(=O)NCOC(=O)CC(=O)O, CC(=O)NCOC(=O)[CH-]C(=O)O, 14.258
hydroxymethyl: O=C(O)CC(=O)OCCO, O=C(O)[CH-]C(=O)OCCO, 14.307
methoxy: COCOC(=O)CC(=O)O, COCOC(=O)[CH-]C(=O)O, 14.360
carboxy: O=C(O)COC(=O)CC(=O)O, O=C(O)[CH-]C(=O)OCC(=O)O, 14.404
cyclopropyl: O=C(O)CC(=O)OCC1CC1, O=C(O)[CH-]C(=O)OCC1CC1, 14.545